# Bond dissociation enthalpy by substituent (computed, isolated molecules, 298.15 K, ±0.5 kcal/mol)

substituent,molecule,product,bond dissociation enthalpy (kcal/mol)
formyl,CC#CCOC(=O)OCC=O,CC#CCOC(=O)O[CH]C=O + [H],88.5
cyano,CC#CCOC(=O)OCC#N,CC#CCOC(=O)O[CH]C#N + [H],90.8
silyl,CC#CCOC(=O)OC[SiH3],CC#CCOC(=O)O[CH][SiH3] + [H],93.7
methyl,CC#CCOC(=O)OCC,CC#CCOC(=O)O[CH]C + [H],98.2
ethyl,CC#CCOC(=O)OCCC,CC#CCOC(=O)O[CH]CC + [H],98.6
H,CC#CCOC(=O)OC,[CH2]OC(=O)OCC#CC + [H],99.9